**Calculated heats of reaction (isolated molecules, 298.15 K, ±2 to 4 kJ/mol)**

{"reaction": "COC=C(C)COC + water, O = COCC(C)C(O)OC", "reaction_enthalpy_kj_per_mol": -74.1}
{"reaction": "COC=C(C)COC + chlorine, ClCl = COC=C(C)COCCl + hydrogen chloride, Cl", "reaction_enthalpy_kj_per_mol": -140.9}
{"reaction": "COC=C(C)COC + hydrogen bromide, Br = COCC(C)C(Br)OC", "reaction_enthalpy_kj_per_mol": -78.8}
{"reaction": "COC=C(C)COC + water, O = COCC(C)(O)COC", "reaction_enthalpy_kj_per_mol": -50.1}
{"reaction": "C#Cc1cc(SC)c(C(=O)O)o1 + methanol, CO = C#Cc1cc(SC)c(C(=O)OC)o1 + water, O", "reaction_enthalpy_kj_per_mol": -21.4}
{"reaction": "C#Cc1cc(SC)c(C(=O)O)o1 + methane, C = C#Cc1cc(SC)c(C)o1 + formic acid, O=CO", "reaction_enthalpy_kj_per_mol": 15.4}
{"reaction": "C#Cc1cc(SC)c(C(=O)O)o1 + methylamine, CN = C#Cc1cc(SC)c(C(=O)NC)o1 + water, O", "reaction_enthalpy_kj_per_mol": -41.2}
{"reaction": "C#Cc1cc(SC)c(C(=O)O)o1 + hydrogen peroxide, OO = C#Cc1cc(S(C)=O)c(C(=O)O)o1 + water, O", "reaction_enthalpy_kj_per_mol": -211.9}
{"reaction": "COC(=O)C(=O)CC(=O)CO + water, O = COC(=O)C(O)(O)CC(=O)CO", "reaction_enthalpy_kj_per_mol": -47.6}
{"reaction": "COC(=O)C(=O)CC(=O)CO + methanol, CO = COC(=O)C(O)(CC(=O)CO)OC", "reaction_enthalpy_kj_per_mol": -65.6}
{"reaction": "COC(=O)C(=O)CC(=O)CO + methane, C = CCC(=O)CO + COC(=O)C=O", "reaction_enthalpy_kj_per_mol": 35.8}
{"reaction": "COC(=O)C(=O)CC(=O)CO + methylamine, CN = CN=C(CO)CC(=O)C(=O)OC + water, O", "reaction_enthalpy_kj_per_mol": 2.2}
{"reaction": "NC(CO)C(=O)OCCl = C=C(N)C(=O)OCCl + water, O", "reaction_enthalpy_kj_per_mol": 22.2}
{"reaction": "NC(CO)C(=O)OCCl = NC(C=O)C(=O)OCCl + hydrogen, [H][H]", "reaction_enthalpy_kj_per_mol": 91.1}
{"reaction": "NC(CO)C(=O)OCCl + chlorine, ClCl = NC(Cl)(CO)C(=O)OCCl + hydrogen chloride, Cl", "reaction_enthalpy_kj_per_mol": -126.6}
{"reaction": "NC(CO)C(=O)OCCl + methane, C = CC(=O)OCCl + ethanolamine, NCCO", "reaction_enthalpy_kj_per_mol": 24.4}
{"reaction": "COC(=O)C=[N+]=[N-] + water, O = methanol, CO + [N-]=[N+]=CC(=O)O", "reaction_enthalpy_kj_per_mol": 19.8}
{"reaction": "COC(=O)C=[N+]=[N-] + methane, C = diazomethane, C=[N+]=[N-] + methyl acetate, COC(C)=O", "reaction_enthalpy_kj_per_mol": 32.2}
{"reaction": "COC(=O)C=[N+]=[N-] + water, O = COC(=O)CO + nitrogen, N#N", "reaction_enthalpy_kj_per_mol": -217.9}
{"reaction": "COC(=O)C=[N+]=[N-] + chlorine, ClCl = [N-]=[N+]=CC(=O)OCCl + hydrogen chloride, Cl", "reaction_enthalpy_kj_per_mol": -118.2}
{"reaction": "OC(CBr)CC1CC1 + hydrogen chloride, Cl = OC(CCl)CC1CC1 + hydrogen bromide, Br", "reaction_enthalpy_kj_per_mol": 9.3}
{"reaction": "OC(CBr)CC1CC1 = BrCC=CC1CC1 + water, O", "reaction_enthalpy_kj_per_mol": 48.1}
{"reaction": "OC(CBr)CC1CC1 = O=C(CBr)CC1CC1 + hydrogen, [H][H]", "reaction_enthalpy_kj_per_mol": 75.8}
{"reaction": "OC(CBr)CC1CC1 + methane, C = CC(O)CBr + methylcyclopropane, CC1CC1", "reaction_enthalpy_kj_per_mol": 12.2}
{"reaction": "CC(=O)c1cccc(NC(=O)CCN)c1 + hydroxylamine, NO = CC(=NO)c1cccc(NC(=O)CCN)c1 + water, O", "reaction_enthalpy_kj_per_mol": -37.4}
{"reaction": "CC(=O)c1cccc(NC(=O)CCN)c1 + water, O = CC(=O)c1cccc(N)c1 + NCCC(=O)O", "reaction_enthalpy_kj_per_mol": 16.3}
{"reaction": "CC(=O)c1cccc(NC(=O)CCN)c1 + nitric acid, O[N+](=O)[O-] = CC(=O)c1cccc(NC(=O)CCN)c1[N+](=O)[O-] + water, O", "reaction_enthalpy_kj_per_mol": -96.8}
{"reaction": "CC(=O)c1cccc(NC(=O)CCN)c1 + chlorine, ClCl = CC(=O)c1cccc(NC(=O)C(Cl)CN)c1 + hydrogen chloride, Cl", "reaction_enthalpy_kj_per_mol": -116.9}
{"reaction": "CN(CCF)C(=O)CBr + chlorine, ClCl = CN(C(=O)CBr)C(Cl)CF + hydrogen chloride, Cl", "reaction_enthalpy_kj_per_mol": -121.5}
{"reaction": "CN(CCF)C(=O)CBr + water, O = CNCCF + O=C(O)CBr", "reaction_enthalpy_kj_per_mol": 33.6}
{"reaction": "CN(CCF)C(=O)CBr + chlorine, ClCl = CN(CC(F)Cl)C(=O)CBr + hydrogen chloride, Cl", "reaction_enthalpy_kj_per_mol": -129.6}
{"reaction": "CN(CCF)C(=O)CBr + methane, C = bromoethane, CCBr + CN(C=O)CCF", "reaction_enthalpy_kj_per_mol": 12.7}
{"reaction": "CCCC(N)(C#N)CCl + chlorine, ClCl = CCCC(N)(C#N)C(Cl)Cl + hydrogen chloride, Cl", "reaction_enthalpy_kj_per_mol": -102.7}
{"reaction": "CCCC(N)(C#N)CCl + water, O = CCCC(N)(CCl)C(N)=O", "reaction_enthalpy_kj_per_mol": -85.1}
{"reaction": "CCCC(N)(C#N)CCl + water, O = CCCC(N)(C#N)CO + hydrogen chloride, Cl", "reaction_enthalpy_kj_per_mol": 14.5}
{"reaction": "CCCC(N)(C#N)CCl + methane, C = acetonitrile, CC#N + CCCC(N)CCl", "reaction_enthalpy_kj_per_mol": 5.6}
{"reaction": "COC(=O)C1CCC(C(=O)O)CC1 + chlorine, ClCl = COC(=O)C1CCC(C(=O)O)CC1Cl + hydrogen chloride, Cl", "reaction_enthalpy_kj_per_mol": -130.6}
{"reaction": "COC(=O)C1CCC(C(=O)O)CC1 + water, O = methanol, CO + O=C(O)C1CCC(C(=O)O)CC1", "reaction_enthalpy_kj_per_mol": 20.7}
{"reaction": "COC(=O)C1CCC(C(=O)O)CC1 + methanol, CO = COC(=O)C1CCC(C(=O)OC)CC1 + water, O", "reaction_enthalpy_kj_per_mol": -20.7}
{"reaction": "COC(=O)C1CCC(C(=O)O)CC1 + chlorine, ClCl = COC(=O)C1CCC(Cl)(C(=O)O)CC1 + hydrogen chloride, Cl", "reaction_enthalpy_kj_per_mol": -119.9}
{"reaction": "CSCC=CS + methane, C = CC=CS + dimethyl sulfide, CSC", "reaction_enthalpy_kj_per_mol": 18.6}
{"reaction": "CSCC=CS + hydrogen bromide, Br = CSCCC(S)Br", "reaction_enthalpy_kj_per_mol": -57.6}
{"reaction": "CSCC=CS + methane, C = C=CS + CCSC", "reaction_enthalpy_kj_per_mol": 25.5}
{"reaction": "CSCC=CS + water, O = CSCC(O)CS", "reaction_enthalpy_kj_per_mol": -46.6}
{"reaction": "NCc1ccc2nc(-c3ccccc3)[nH]c2c1 + nitric acid, O[N+](=O)[O-] = NCc1cc2[nH]c(-c3ccccc3)nc2cc1[N+](=O)[O-] + water, O", "reaction_enthalpy_kj_per_mol": -121.9}
{"reaction": "NCc1ccc2nc(-c3ccccc3)[nH]c2c1 + chlorine, ClCl = NC(Cl)c1ccc2nc(-c3ccccc3)[nH]c2c1 + hydrogen chloride, Cl", "reaction_enthalpy_kj_per_mol": -142.8}
{"reaction": "NCc1ccc2nc(-c3ccccc3)[nH]c2c1 + methane, C = methylamine, CN + Cc1ccc2nc(-c3ccccc3)[nH]c2c1", "reaction_enthalpy_kj_per_mol": 18.4}
{"reaction": "NCc1ccc2nc(-c3ccccc3)[nH]c2c1 + chlorine, ClCl = NCc1cc(Cl)c2nc(-c3ccccc3)[nH]c2c1 + hydrogen chloride, Cl", "reaction_enthalpy_kj_per_mol": -120.1}